Computed reaction enthalpies from bond strengths (gas phase, 298.15 K, bond dissociation enthalpies in kJ/mol, from a machine-learned potential, ±2 kJ/mol)

COC(C)(O)CC(C)=O + Cl -> COC(C)(O)Cl + CC(C)=O: ΔH 27 kJ/mol
  broken: C-C in COC(C)(O)CC(C)=O 354, Cl-H in Cl 431
  formed: C-Cl in COC(C)(O)Cl 355, C-H in CC(C)=O 403

COC(C)(O)Cl + C -> CO + COC(C)Cl: ΔH 67 kJ/mol
  broken: O-C in COC(C)(O)Cl 413, C-H in C 438
  formed: O-C in CO 384, C-H in COC(C)Cl 400

COC(C)(O)OC + ClCl -> Cl + COC(O)(CCl)OC: ΔH -112 kJ/mol
  broken: H-C in COC(C)(O)OC 436, Cl-Cl in ClCl 242
  formed: H-Cl in Cl 431, C-Cl in COC(O)(CCl)OC 359

COC(C)(O)S(C)=O + CCl -> CS(C)=O + COC(C)(O)Cl: ΔH -11 kJ/mol
  broken: S-C in COC(C)(O)S(C)=O 221, C-Cl in CCl 350
  formed: S-C in CS(C)=O 227, C-Cl in COC(C)(O)Cl 355